## Deprotonation enthalpies (computed, gas phase, 298.15 K, machine-learned potential, ±2 kJ/mol)

### CCNC(=O)NC=O

ion formed: atom | deprotonation enthalpy (kJ/mol)
CCNC(=O)[N-]C=O: N | 1448
CC[N-]C(=O)NC=O: N | 1456

### C=Cc1nc(N)co1

C=Cc1nc([NH-])co1: N | 1539

### N#Cc1cnc(O)nc1

N#Cc1cnc([O-])nc1: O | 1359

### CC(N)C(=O)NCCl

CC(N)C(=O)[N-]CCl: N | 1450

### O=C(F)C[N+](=O)[O-]

O=C(F)[CH-][N+](=O)[O-]: C | 1360

### O=C1CCCN1[N+](=O)[O-]

O=C1[CH-]CCN1[N+](=O)[O-]: C | 1475

### CN=C(CCCO)OC

CN=C(CCC[O-])OC: O | 1546

### CN(C)C=CC[N+](=O)[O-]

CN(C)C=C[CH-][N+](=O)[O-]: C | 1462